Reaction thermochemistry, calculated (isolated molecules, 298.15 K, from a machine-learned potential, ±3 kJ/mol)

reaction: type, ΔH (kJ/mol), Gibbs energy of reaction (kJ/mol)
CCCC(=O)OC(C)=O + ClCl = CCC(Cl)C(=O)OC(C)=O + Cl: chlorination of a saturated carbon, -111.0, -109.3
CCCC(=O)OC(C)=O + O = CC(=O)O + CCCC(=O)O: hydrolysis of the C(=O)-O bond, -44.7, -50.6
CN(C)CC(=O)OC(=O)CC(C)(C)C + C = CC(=O)OC(=O)CC(C)(C)C + CN(C)C: exchange of groups with methane, 15.1, 4.1
CN(C)CC(=O)OC(=O)CC(C)(C)C + C = CC(C)(C)CC(=O)OC=O + CCN(C)C: exchange of groups with methane, 33.8, 19.0